**Conformers of O=C(CCF)[C@H](O)CCO, computed (gas phase, atoms numbered as in the SMILES, hydrogens last, ±0.004 eV)**

conformer,shape,ΔE (eV)
1,O1-C2-C3-C4 -32°; C2-C3-C4-F5 -70°; O1-C2-C6-O7 -3°; C2-C6-O7-H16 6°; C2-C6-C8-C9 64°; hydrogen bond O7-H···O1 1.98 Å,0.000
2,O1-C2-C3-C4 18°; C2-C3-C4-F5 -179°; O1-C2-C6-O7 1°; C2-C6-O7-H16 2°; C2-C6-C8-C9 57°; hydrogen bond O7-H···O1 1.96 Å,0.005
3,O1-C2-C3-C4 27°; C2-C3-C4-F5 -177°; O1-C2-C6-O7 1°; C2-C6-O7-H16 2°; C2-C6-C8-C9 56°; hydrogen bond O7-H···O1 1.96 Å,0.006
4,O1-C2-C3-C4 -11°; C2-C3-C4-F5 -179°; O1-C2-C6-O7 0°; C2-C6-O7-H16 0°; C2-C6-C8-C9 174°; hydrogen bond O7-H···O1 1.96 Å; hydrogen bond O10-H···O7 1.99 Å,0.032
5,O1-C2-C3-C4 -34°; C2-C3-C4-F5 -69°; O1-C2-C6-O7 -2°; C2-C6-O7-H16 9°; C2-C6-C8-C9 68°; hydrogen bond O7-H···O1 1.98 Å; hydrogen bond O10-H···O7 2.03 Å,0.045